**Isomers (computed, isolated molecules, 298.15 K, from a machine-learned potential, ±1.2 kJ/mol)**

C14H21ClN4O2S:

{"isomer": "CNCOC(=O)[C@@]1(N)[C@H](Cl)CS[C@H]1Cc1cccc(CN)n1", "enthalpy_above_the_lowest_of_these_kj_per_mol": 15.9}
{"isomer": "CNCOC(=O)[C@@]1(N)[C@@H](Cl)CS[C@@H]1Cc1cccc(CN)n1", "enthalpy_above_the_lowest_of_these_kj_per_mol": 16.1}
{"isomer": "CNCOC(=O)[C@]1(N)[C@H](Cc2cccc(CN)n2)SC[C@@H]1Cl", "enthalpy_above_the_lowest_of_these_kj_per_mol": 16.3}
{"isomer": "CNCOC(=O)[C@@]1(N)[C@H](Cc2cccc(CN)n2)SC[C@@H]1Cl", "enthalpy_above_the_lowest_of_these_kj_per_mol": 0.0}

C11H16ClNO3:

{"isomer": "C#C[C@@H](NC)OC(=O)[C@]1(Cl)COC[C@@H](C)C1", "enthalpy_above_the_lowest_of_these_kj_per_mol": 0.0}
{"isomer": "C#C[C@@H](NC)OC(=O)[C@@]1(Cl)COC[C@@H](C)C1", "enthalpy_above_the_lowest_of_these_kj_per_mol": 3.4}
{"isomer": "C#C[C@@H](NC)OC(=O)[C@@]1(Cl)COC[C@H](C)C1", "enthalpy_above_the_lowest_of_these_kj_per_mol": 17.9}
{"isomer": "C#C[C@@H](NC)OC(=O)[C@]1(Cl)COC[C@H](C)C1", "enthalpy_above_the_lowest_of_these_kj_per_mol": 7.5}

C4H8O4S:

{"isomer": "CC(=O)[C@@H](O)S(C)(=O)=O", "enthalpy_above_the_lowest_of_these_kj_per_mol": 71.8}
{"isomer": "CO[C@@](O)(S)CC(=O)O", "enthalpy_above_the_lowest_of_these_kj_per_mol": 0.0}
{"isomer": "CO[C@@H](O)C(=O)OCS", "enthalpy_above_the_lowest_of_these_kj_per_mol": 69.7}
{"isomer": "CS(=O)(=O)C1COOC1", "enthalpy_above_the_lowest_of_these_kj_per_mol": 347.3}

C8H13NO2:

{"isomer": "CC(=O)[C@@H]1CCNC[C@@H]1C=O", "enthalpy_above_the_lowest_of_these_kj_per_mol": 3.0}
{"isomer": "CC(=O)[C@@H]1CCNC[C@H]1C=O", "enthalpy_above_the_lowest_of_these_kj_per_mol": 0.0}